**Calculated bond lengths and angles (gas phase, atoms numbered as in the SMILES, hydrogens last)**

C#CCC/N=C\C=C:

bond	length (Å)
C1#C2	1.205
C2-C3	1.461
C3-C4	1.525
C4-N5	1.457
N5=C6	1.276
C6-C7	1.464
C7=C8	1.337

angle	value (degrees)
C1-C2-C3	178.3
C2-C3-C4	111.9
C3-C4-N5	108.8
C4-N5-C6	118.6
N5-C6-C7	128.0
C6-C7-C8	120.9

NCN(C=O)CC(F)F:

bond	length (Å)
N1-C2	1.439
C2-N3	1.462
N3-C4	1.357
C4=O5	1.216
N3-C6	1.446
C6-C7	1.511
C7-F8	1.355
C7-F9	1.366

angle	value (degrees)
N1-C2-N3	117.4
C2-N3-C4	121.3
C2-N3-C6	121.1
C4-N3-C6	117.6
N3-C4-O5	124.2
N3-C6-C7	113.1
C6-C7-F8	108.6
C6-C7-F9	110.1
F8-C7-F9	106.9

CS(=O)(=O)c1cc(-c2ccc([N+](=O)[O-])cc2)no1:

bond	length (Å)
C1-S2	1.760
S2=O3	1.428
S2=O4	1.426
S2-C5	1.764
C5:C6	1.351
C6:C7	1.427
C7-C8	1.468
C8:C9	1.398
C9:C10	1.385
C10:C11	1.387
C11-N12	1.469
N12=O13	1.222
N12-O14	1.221
C11:C15	1.384
C15:C16	1.388
C7:N17	1.315
N17:O18	1.386
O18:C5	1.342
C16:C8	1.395

angle	value (degrees)
C1-S2-O3	109.5
C1-S2-O4	108.5
C1-S2-C5	102.5
O3-S2-O4	121.4
O3-S2-C5	105.1
O4-S2-C5	108.2
S2-C5-C6	130.1
S2-C5-O18	118.6
C6-C5-O18	111.3
C5-C6-C7	103.0
C6-C7-C8	128.5
C6-C7-N17	111.2
C8-C7-N17	120.3
C7-C8-C9	120.3